**Electron affinities of radicals (calculated, gas phase, 298.15 K, from a machine-learned potential, ±0.5 kcal/mol)**

radical: anion, electron affinity (kcal/mol)
[C]#CC1CCN(C=C)C(=O)C1: [C-]#CC1CCN(C=C)C(=O)C1, 76.4
C#CC1[CH]C(=O)N(C=C)CC1: C#CC1[CH-]C(=O)N(C=C)CC1, 45.6
[S]C1CCCCS1: [S-]C1CCCCS1, 52.4